Computed electron affinities of radicals (isolated molecules, 298.15 K, from a machine-learned potential, ±0.02 eV)

radical,anion,electron affinity (eV)
[NH]c1cc(C=O)ccn1,[NH-]c1cc(C=O)ccn1,2.470
[NH]c1cc(F)ccn1,[NH-]c1cc(F)ccn1,2.279
[NH]c1cc(S)ccn1,[NH-]c1cc(S)ccn1,2.230
Nc1cc([S])ccn1,Nc1cc([S-])ccn1,2.753